Fish of single atoms of O and P, P6O8, computed:

Start (Å):
O (4.60, -0.03, -0.14); O (1.78, 1.34, 0.07); P (0.22, 2.15, 0.10); O (-1.08, 1.37, 0.06); P (-2.19, 0.47, -0.06); O (-3.37, -0.81, 0.04); P (-4.71, -1.63, 0.06); O (-4.69, -0.06, 0.04); P (-4.65, 1.57, 0.04); O (-3.40, 0.74, -0.03); P (-0.99, -1.47, 0.00); O (0.33, -2.31, 0.04); P (1.65, -1.42, 0.03); O (3.15, -0.73, 0.03)

Relaxed: P6O8
Energy released: 35.5 eV, ±2%

* * *

Heart of single atoms of C and H, C11H8:

Start (Å):
C (0.58, 2.08, -0.01); C (1.52, 2.66, 0.05); C (2.59, 2.67, -0.07); H (3.33, 1.90, -0.03); H (3.62, 1.01, 0.00); H (3.27, -0.23, 0.01); C (2.61, -1.10, -0.05); C (1.81, -1.79, 0.04); H (0.98, -2.48, 0.01); C (0.28, -3.39, -0.05); C (-0.95, -2.58, -0.06); C (-1.73, -1.82, 0.07); C (-2.58, -1.09, 0.02); H (-3.33, -0.15, -0.01); H (-3.71, 0.90, 0.10); H (-3.46, 1.82, 0.01); C (-2.58, 2.66, 0.00); H (-1.42, 2.63, -0.05); C (-0.44, 2.11, -0.05)

Relaxed: C5H3, C4H2, C2H2 and H
Energy released: 31.0 eV, ±2%

Relaxed positions (Å):
C 2.25 2.11 -0.01
C 3.25 3.04 0.15
C 4.13 3.86 0.25
H 4.88 4.59 0.35
H 5.64 -1.20 0.54
H 3.09 -1.33 -0.25
C 2.19 -1.90 -0.20
C 1.17 -2.55 -0.13
H 0.28 -3.11 -0.07
C -2.84 -0.50 -0.27
C -3.88 0.04 0.15
C -4.94 0.80 0.51
C -5.83 1.55 0.85
H -6.63 2.19 1.11
H -1.71 -1.56 -1.72
H -0.81 -1.11 -0.16
C -1.71 -1.07 -0.75
H 0.55 0.63 -0.27
C 1.34 1.32 -0.14

* * *

House of single atoms of Al, Cl and H, Al5H5Cl6:

Start (Å):
Cl (-3.51, 0.05, 0.01); H (-1.85, -0.07, -0.12); Al (-0.20, 0.02, -0.09); Cl (1.37, 0.00, 0.03); H (2.99, -0.03, 0.02); Al (3.46, 1.11, 0.04); Cl (3.43, 2.82, 0.03); H (3.49, 4.38, -0.01); Al (2.50, 5.45, -0.04); Cl (1.18, 6.75, -0.02); H (0.19, 7.99, -0.02); Al (-0.91, 7.01, 0.03); Cl (-2.09, 6.00, -0.14); H (-3.19, 4.85, -0.05); Al (-3.49, 3.17, -0.07); Cl (-3.39, 1.55, -0.07)

Relaxed: Al5H5Cl6
Energy released: 55.6 eV, ±2%

Relaxed positions (Å):
Cl (-0.19, 1.98, 2.58); H (-1.15, -0.19, 0.41); Al (-0.01, 0.74, 0.92); Cl (2.03, -0.10, 0.76); H (2.28, 0.89, -2.20); Al (1.78, 1.68, -0.94); Cl (0.90, 3.57, -2.17); H (2.77, 2.73, -0.17); Al (3.11, 4.56, -0.64); Cl (1.04, 5.07, 0.75); H (-0.63, 6.10, -1.92); Al (-0.47, 4.97, -0.85); Cl (-2.02, 3.35, -0.54); H (-4.08, 5.73, 0.07); Al (-2.76, 5.21, 0.72); Cl (-2.63, 4.78, 2.76)

Heated to 2200 K, 1.5 ps at each temperature: Al2HCl3, 2 AlH2Cl and AlCl

* * *

Table of single atoms of C, H, N and O, C6H5N5O5:

Start (Å):
C (-2.29, -1.39, 0.05); O (-0.10, -1.45, 0.02); H (0.92, -1.50, -0.02); C (2.08, -1.56, 0.05); N (2.23, -0.70, 0.10); O (2.20, 0.43, 0.08); H (2.29, 1.44, 0.04); C (1.09, 1.46, 0.06); N (0.05, 1.51, -0.03); O (-0.94, 1.37, -0.09); H (-2.16, 1.47, -0.15); C (-2.26, 0.66, -0.06); N (-2.38, -0.34, 0.03); O (-2.22, -1.39, -1.17); H (-2.22, -1.52, -2.27); C (-2.25, 1.53, -1.22); N (-2.27, 1.58, -2.17); O (2.36, -1.57, -1.16); H (2.27, -1.58, -2.33); C (2.23, 1.48, -1.10); N (2.24, 1.47, -2.15)

Relaxed: C3H2N2O, 2 CHNO2 and CHN
Energy released: 72.7 eV, ±2%